Effects of one substituent, calculated (gas phase, 298.15 K, ±2 kJ/mol):

Bond dissociation enthalpy:

substituent	molecule	product	bond dissociation enthalpy (kJ/mol)
fluoro	OCc1ccc(F)s1	OCc1c[c]c(F)s1 + [H]	493
methylthio	CSc1ccc(CO)s1	CSc1[c]cc(CO)s1 + [H]	485
acetamido	CC(=O)Nc1ccc(CO)s1	CC(=O)Nc1[c]cc(CO)s1 + [H]	486
acetyl	CC(=O)c1ccc(CO)s1	CC(=O)c1[c]cc(CO)s1 + [H]	482
4-methoxyphenyl	COc1ccc(-c2ccc(CO)s2)cc1	COc1ccc(-c2[c]cc(CO)s2)cc1 + [H]	481
aminomethyl	NCc1ccc(CO)s1	NCc1[c]cc(CO)s1 + [H]	482
cyclopropyl	OCc1ccc(C2CC2)s1	OCc1c[c]c(C2CC2)s1 + [H]	482
ethynyl	C#Cc1ccc(CO)s1	C#Cc1[c]cc(CO)s1 + [H]	488
tert-butyl	CC(C)(C)c1ccc(CO)s1	CC(C)(C)c1[c]cc(CO)s1 + [H]	480
methylsulfonyl	CS(=O)(=O)c1ccc(CO)s1	CS(=O)(=O)c1[c]cc(CO)s1 + [H]	491
H	OCc1cccs1 (2-hydroxymethylthiophene)	OCc1c[c]cs1 + [H]	483
formyl	O=Cc1ccc(CO)s1	O=Cc1[c]cc(CO)s1 + [H]	485
carbamoyl	NC(=O)c1ccc(CO)s1	NC(=O)c1[c]cc(CO)s1 + [H]	481
hydroxymethyl	OCc1ccc(CO)s1	OCc1[c]cc(CO)s1 + [H]	483
bromo	OCc1ccc(Br)s1	OCc1c[c]c(Br)s1 + [H]	489

substituent	molecule	product	bond dissociation enthalpy (kJ/mol)
carboxy	NC(CC(=O)O)C[N+](=O)[O-]	N[C](CC(=O)O)C[N+](=O)[O-] + [H]	380
hydroxy	NC(CO)C[N+](=O)[O-]	N[C](CO)C[N+](=O)[O-] + [H]	379
isopropyl	CC(C)CC(N)C[N+](=O)[O-]	CC(C)C[C](N)C[N+](=O)[O-] + [H]	368
aminomethyl	NCCC(N)C[N+](=O)[O-]	NCC[C](N)C[N+](=O)[O-] + [H]	365
methyl	CCC(N)C[N+](=O)[O-]	CC[C](N)C[N+](=O)[O-] + [H]	373
methylthio	CSCC(N)C[N+](=O)[O-]	CSC[C](N)C[N+](=O)[O-] + [H]	369
tert-butyl	CC(C)(C)CC(N)C[N+](=O)[O-]	CC(C)(C)C[C](N)C[N+](=O)[O-] + [H]	363
cyclopropyl	NC(CC1CC1)C[N+](=O)[O-]	N[C](CC1CC1)C[N+](=O)[O-] + [H]	372
fluoro	NC(CF)C[N+](=O)[O-]	N[C](CF)C[N+](=O)[O-] + [H]	374
chloro	NC(CCl)C[N+](=O)[O-]	N[C](CCl)C[N+](=O)[O-] + [H]	366
dimethylamino	CN(C)CC(N)C[N+](=O)[O-]	CN(C)C[C](N)C[N+](=O)[O-] + [H]	366
benzyl	NC(CCc1ccccc1)C[N+](=O)[O-]	N[C](CCc1ccccc1)C[N+](=O)[O-] + [H]	368
H	CC(N)C[N+](=O)[O-]	C[C](N)C[N+](=O)[O-] + [H]	371
vinyl	C=CCC(N)C[N+](=O)[O-]	C=CC[C](N)C[N+](=O)[O-] + [H]	372
ethynyl	C#CCC(N)C[N+](=O)[O-]	C#CC[C](N)C[N+](=O)[O-] + [H]	374
formyl	NC(CC=O)C[N+](=O)[O-]	N[C](CC=O)C[N+](=O)[O-] + [H]	375
trifluoromethyl	NC(C[N+](=O)[O-])CC(F)(F)F	N[C](C[N+](=O)[O-])CC(F)(F)F + [H]	369
methylsulfonyl	CS(=O)(=O)CC(N)C[N+](=O)[O-]	CS(=O)(=O)C[C](N)C[N+](=O)[O-] + [H]	353
methoxycarbonyl	COC(=O)CC(N)C[N+](=O)[O-]	COC(=O)C[C](N)C[N+](=O)[O-] + [H]	376
hydroxymethyl	NC(CCO)C[N+](=O)[O-]	N[C](CCO)C[N+](=O)[O-] + [H]	370
acetyl	CC(=O)CC(N)C[N+](=O)[O-]	CC(=O)C[C](N)C[N+](=O)[O-] + [H]	380
amino	NCC(N)C[N+](=O)[O-]	NC[C](N)C[N+](=O)[O-] + [H]	372
phenyl	NC(Cc1ccccc1)C[N+](=O)[O-]	N[C](Cc1ccccc1)C[N+](=O)[O-] + [H]	374
cyano	N#CCC(N)C[N+](=O)[O-]	N#CC[C](N)C[N+](=O)[O-] + [H]	374
carbamoyl	NC(=O)CC(N)C[N+](=O)[O-]	N[C](CC(N)=O)C[N+](=O)[O-] + [H]	373
bromo	NC(CBr)C[N+](=O)[O-]	N[C](CBr)C[N+](=O)[O-] + [H]	357
methoxy	COCC(N)C[N+](=O)[O-]	COC[C](N)C[N+](=O)[O-] + [H]	379
nitro	NC(C[N+](=O)[O-])C[N+](=O)[O-]	N[C](C[N+](=O)[O-])C[N+](=O)[O-] + [H]	364
mercapto	NC(CS)C[N+](=O)[O-]	N[C](CS)C[N+](=O)[O-] + [H]	369
acetamido	CC(=O)NCC(N)C[N+](=O)[O-]	CC(=O)NC[C](N)C[N+](=O)[O-] + [H]	380
acetoxy	CC(=O)OCC(N)C[N+](=O)[O-]	CC(=O)OC[C](N)C[N+](=O)[O-] + [H]	359
ethyl	CCCC(N)C[N+](=O)[O-]	CCC[C](N)C[N+](=O)[O-] + [H]	370

Proton affinity:

substituent	molecule	product	proton affinity (kJ/mol)
tert-butyl	CC(C)(C)COC(=O)C(O)C(C)(C)C	CC(C)(C)C[OH+]C(=O)C(O)C(C)(C)C	803
mercapto	CC(C)(C)COC(=O)C(O)S	CC(C)(C)C[OH+]C(=O)C(O)S	771
bromo	CC(C)(C)COC(=O)C(O)Br	CC(C)(C)C[OH+]C(=O)C(O)Br	749
vinyl	C=CC(O)C(=O)OCC(C)(C)C	C=CC(O)C(=O)[OH+]CC(C)(C)C	785
nitro	CC(C)(C)COC(=O)C(O)[N+](=O)[O-]	CC(C)(C)C[OH+]C(=O)C(O)[N+](=O)[O-]	725
fluoro	CC(C)(C)COC(=O)C(O)F	CC(C)(C)C[OH+]C(=O)C(O)F	747
benzyl	CC(C)(C)COC(=O)C(O)Cc1ccccc1	CC(C)(C)C[OH+]C(=O)C(O)Cc1ccccc1	808
cyano	CC(C)(C)COC(=O)C(O)C#N	CC(C)(C)C[OH+]C(=O)C(O)C#N	729
cyclopropyl	CC(C)(C)COC(=O)C(O)C1CC1	CC(C)(C)C[OH+]C(=O)C(O)C1CC1	795
methyl	CC(O)C(=O)OCC(C)(C)C	CC(O)C(=O)[OH+]CC(C)(C)C	791
methoxy	COC(O)C(=O)OCC(C)(C)C	COC(O)C(=O)[OH+]CC(C)(C)C	782
chloro	CC(C)(C)COC(=O)C(O)Cl	CC(C)(C)C[OH+]C(=O)C(O)Cl	748
hydroxy	CC(C)(C)COC(=O)C(O)O	CC(C)(C)C[OH+]C(=O)C(O)O	769
H	CC(C)(C)COC(=O)CO	CC(C)(C)C[OH+]C(=O)CO	776
ethynyl	C#CC(O)C(=O)OCC(C)(C)C	C#CC(O)C(=O)[OH+]CC(C)(C)C	776
formyl	CC(C)(C)COC(=O)C(O)C=O	CC(C)(C)C[OH+]C(=O)C(O)C=O	785
phenyl	CC(C)(C)COC(=O)C(O)c1ccccc1	CC(C)(C)C[OH+]C(=O)C(O)c1ccccc1	799
hydroxymethyl	CC(C)(C)COC(=O)C(O)CO	CC(C)(C)C[OH+]C(=O)C(O)CO	794
isopropyl	CC(C)C(O)C(=O)OCC(C)(C)C	CC(C)C(O)C(=O)[OH+]CC(C)(C)C	797
methylthio	CSC(O)C(=O)OCC(C)(C)C	CSC(O)C(=O)[OH+]CC(C)(C)C	782
ethyl	CCC(O)C(=O)OCC(C)(C)C	CCC(O)C(=O)[OH+]CC(C)(C)C	791
trifluoromethyl	CC(C)(C)COC(=O)C(O)C(F)(F)F	CC(C)(C)C[OH+]C(=O)C(O)C(F)(F)F	748